## Enthalpies of isomers, computed (isolated molecules, 298.15 K)

### C5HF3N2S (±0.02 eV)

isomer: relative enthalpy (eV)
C#Cc1nnc(C(F)(F)F)s1: 2.162
N#Cc1nc(C(F)(F)F)cs1: 0.000

### C7H15NO2 (±0.009 eV)

COC[C@H](CN)C[C@H]1CO1: 0.000
COC[C@H](CN)C[C@@H]1CO1: 0.050

### C13H14FN (±0.011 eV)

C#CC/C=C/N(C)Cc1ccc(F)cc1: 0.000
C#CC/C=C\N(C)Cc1ccc(F)cc1: 0.165

### C9H12BF3N2O3S (±0.013 eV)

OB(O)c1nc(O[C@H]2CCC[C@@H](C(F)(F)F)C2)ns1: 0.016
OB(O)c1nc(O[C@H]2CCC[C@H](C(F)(F)F)C2)ns1: 0.000

### C8H13NO (±0.009 eV)

C=C[C@H]1CC[C@@H](C(N)=O)C1: 0.000
C=C[C@H]1CC[C@H](C(N)=O)C1: 0.000

### C16H15N3O2 (±0.04 eV)

C[C@H](c1ccc(NO)c(O)c1)c1ncnc2ccccc12: 2.192
O=C(Nc1c[nH]c(CCO)n1)c1ccc2ccccc2c1: 0.000